## Enthalpies of isomers of C8H9F3O2 (calculated, gas phase, 298.15 K, machine-learned potential, ±1 kJ/mol)

isomer	relative enthalpy (kJ/mol)
C=C(C)[C@@H]1C(=O)OC[C@H]1C(F)(F)F	0.0
C=C(C)[C@@H]1C(=O)OC[C@@H]1C(F)(F)F	12.5